**Calculated proton affinities (isolated molecules, 298.15 K, machine-learned potential, ±0.5 kcal/mol)**

C=COCC(N)=O

| ion formed | atom | proton affinity (kcal/mol) |
| --- | --- | --- |
| C=COCC(N)=[OH+] | O | 206.9 |

CC(=O)NCN(C=O)C[SiH3]

| ion formed | atom | proton affinity (kcal/mol) |
| --- | --- | --- |
| CC(=O)NCN(C=[OH+])C[SiH3] | O | 223.1 |
| CC(=[OH+])NCN(C=O)C[SiH3] | O | 223.1 |

O=CC1C=C(F)C1

| ion formed | atom | proton affinity (kcal/mol) |
| --- | --- | --- |
| [OH+]=CC1C=C(F)C1 | O | 189.5 |

CSc1cccc(NC(=O)CC(F)(F)F)c1

| ion formed | atom | proton affinity (kcal/mol) |
| --- | --- | --- |
| CSc1cccc(NC(=[OH+])CC(F)(F)F)c1 | O | 208.4 |
| C[SH+]c1cccc(NC(=O)CC(F)(F)F)c1 | S | 202.7 |